# Bond strengths (computed, gas phase, 298.15 K, some bonds left out, ±1.9 kJ/mol)

## CC(C=O)CCC(C)(C)C

bond: radicals formed; bond dissociation enthalpy (kJ/mol)
C-C: C[CH]C=O + [CH2]CC(C)(C)C; 325
C-C: [CH3] (methyl radical) + CC(C)(C)CC[CH]C=O; 332
C-C: C[CH]CCC(C)(C)C + [CH]=O (formyl radical); 344
C-H: C[C](C=O)CCC(C)(C)C + [H] (hydrogen atom); 359
C-C: [CH2]CC(C)C=O + C[C](C)C (tert-butyl radical); 360
C-C: C[C](C)CCC(C)C=O + [CH3] (methyl radical); 363
C-C: [CH2]C(C)C=O + [CH2]C(C)(C)C; 372
C-H: CC([C]=O)CCC(C)(C)C + [H] (hydrogen atom); 373
C-H: CC([CH]CC(C)(C)C)C=O + [H] (hydrogen atom); 411
C-H: CC(C=O)C[CH]C(C)(C)C + [H] (hydrogen atom); 415
C-H: [CH2]C(C=O)CCC(C)(C)C + [H] (hydrogen atom); 424
C-H: [CH2]C(C)(C)CCC(C)C=O + [H] (hydrogen atom); 426

## NNC1CCNC1

N-N: [NH2] (amino radical) + [NH]C1CCNC1; 269
C-N: [NH]N + [CH]1CCNC1; 277
N-H: N[N]C1CCNC1 + [H] (hydrogen atom); 331
N-H: [NH]NC1CCNC1 + [H] (hydrogen atom); 339
C-H: NNC1C[CH]NC1 + [H] (hydrogen atom); 384
C-H: NNC1[CH]NCC1 + [H] (hydrogen atom); 387
C-H: NN[C]1CCNC1 + [H] (hydrogen atom); 388
N-H: NNC1CC[N]C1 + [H] (hydrogen atom); 389
C-H: NNC1[CH]CNC1 + [H] (hydrogen atom); 412

## NC1([N+](=O)[O-])CC1Br

C-Br: NC1([N+](=O)[O-])[CH]C1 + [Br] (bromine atom); 318
N-H: [NH]C1([N+](=O)[O-])CC1Br + [H] (hydrogen atom); 416
C-N: [NH2] (amino radical) + O=[N+]([O-])[C]1CC1Br; 430
C-H: NC1([N+](=O)[O-])C[C]1Br + [H] (hydrogen atom); 446
C-H: NC1([N+](=O)[O-])[CH]C1Br + [H] (hydrogen atom); 462